Conformers (calculated, gas phase, atoms numbered as in the SMILES, hydrogens last, from a machine-learned potential, ±0.1 kcal/mol)

**CCCCCCBr**

conformer: shape | relative energy (kcal/mol)
1: C1-C2-C3-C4 179°; C2-C3-C4-C5 -178°; C3-C4-C5-C6 179°; C4-C5-C6-Br7 67° | 0.00
2: C1-C2-C3-C4 -180°; C2-C3-C4-C5 180°; C3-C4-C5-C6 -180°; C4-C5-C6-Br7 -180° | 0.05
3: C1-C2-C3-C4 179°; C2-C3-C4-C5 -176°; C3-C4-C5-C6 -58°; C4-C5-C6-Br7 -60° | 0.09
4: C1-C2-C3-C4 176°; C2-C3-C4-C5 65°; C3-C4-C5-C6 176°; C4-C5-C6-Br7 179° | 0.60
5: C1-C2-C3-C4 180°; C2-C3-C4-C5 -175°; C3-C4-C5-C6 -65°; C4-C5-C6-Br7 -176° | 0.64

**CCCCCCC(C)(C)C**

1: C1-C2-C3-C4 180°; C2-C3-C4-C5 180°; C3-C4-C5-C6 -180°; C4-C5-C6-C7 180°; C5-C6-C7-C8 61° | 0.00
2: C1-C2-C3-C4 -176°; C2-C3-C4-C5 -65°; C3-C4-C5-C6 -176°; C4-C5-C6-C7 180°; C5-C6-C7-C8 61° | 0.55
3: C1-C2-C3-C4 65°; C2-C3-C4-C5 176°; C3-C4-C5-C6 -180°; C4-C5-C6-C7 180°; C5-C6-C7-C8 61° | 0.58
4: C1-C2-C3-C4 179°; C2-C3-C4-C5 -175°; C3-C4-C5-C6 -65°; C4-C5-C6-C7 -175°; C5-C6-C7-C8 -60° | 0.62
5: C1-C2-C3-C4 -59°; C2-C3-C4-C5 -60°; C3-C4-C5-C6 -175°; C4-C5-C6-C7 -180°; C5-C6-C7-C8 -180° | 0.83

**CCCCCCC(C)C**

1: C1-C2-C3-C4 -180°; C2-C3-C4-C5 176°; C3-C4-C5-C6 65°; C4-C5-C6-C7 171°; C5-C6-C7-C8 62° | 0.00
2: C1-C2-C3-C4 180°; C2-C3-C4-C5 -175°; C3-C4-C5-C6 -59°; C4-C5-C6-C7 -57°; C5-C6-C7-C8 179° | 0.03
3: C1-C2-C3-C4 176°; C2-C3-C4-C5 65°; C3-C4-C5-C6 176°; C4-C5-C6-C7 175°; C5-C6-C7-C8 63° | 0.06
4: C1-C2-C3-C4 -64°; C2-C3-C4-C5 -176°; C3-C4-C5-C6 -180°; C4-C5-C6-C7 -175°; C5-C6-C7-C8 175° | 0.09
5: C1-C2-C3-C4 64°; C2-C3-C4-C5 176°; C3-C4-C5-C6 175°; C4-C5-C6-C7 60°; C5-C6-C7-C8 58° | 0.36

**CCCCCCCC**

1: C1-C2-C3-C4 -180°; C2-C3-C4-C5 176°; C3-C4-C5-C6 65°; C4-C5-C6-C7 176°; C5-C6-C7-C8 -180° | 0.00
2: C1-C2-C3-C4 176°; C2-C3-C4-C5 65°; C3-C4-C5-C6 176°; C4-C5-C6-C7 180°; C5-C6-C7-C8 -180° | 0.02
3: C1-C2-C3-C4 -65°; C2-C3-C4-C5 -176°; C3-C4-C5-C6 180°; C4-C5-C6-C7 180°; C5-C6-C7-C8 -180° | 0.03
4: C1-C2-C3-C4 175°; C2-C3-C4-C5 59°; C3-C4-C5-C6 59°; C4-C5-C6-C7 175°; C5-C6-C7-C8 -180° | 0.30
5: C1-C2-C3-C4 59°; C2-C3-C4-C5 60°; C3-C4-C5-C6 175°; C4-C5-C6-C7 -180°; C5-C6-C7-C8 180° | 0.33

**CCCCCCOC(C)=O**

1: C1-C2-C3-C4 -180°; C2-C3-C4-C5 -180°; C3-C4-C5-C6 177°; C4-C5-C6-O7 64°; C5-C6-O7-C8 -179° | 0.00
2: C1-C2-C3-C4 -180°; C2-C3-C4-C5 180°; C3-C4-C5-C6 -179°; C4-C5-C6-O7 -180°; C5-C6-O7-C8 180° | 0.17
3: C1-C2-C3-C4 179°; C2-C3-C4-C5 180°; C3-C4-C5-C6 178°; C4-C5-C6-O7 65°; C5-C6-O7-C8 -103° | 0.42
4: C1-C2-C3-C4 180°; C2-C3-C4-C5 -176°; C3-C4-C5-C6 -61°; C4-C5-C6-O7 -54°; C5-C6-O7-C8 -83° | 0.50
5: C1-C2-C3-C4 176°; C2-C3-C4-C5 65°; C3-C4-C5-C6 178°; C4-C5-C6-O7 -64°; C5-C6-O7-C8 179° | 0.58

**CCCCCCON=O**

1: C1-C2-C3-C4 -179°; C2-C3-C4-C5 -179°; C3-C4-C5-C6 179°; C4-C5-C6-O7 -61°; C5-C6-O7-N8 -94° | 0.00
2: C1-C2-C3-C4 -180°; C2-C3-C4-C5 -180°; C3-C4-C5-C6 179°; C4-C5-C6-O7 177°; C5-C6-O7-N8 92° | 0.06
3: C1-C2-C3-C4 -65°; C2-C3-C4-C5 -178°; C3-C4-C5-C6 -179°; C4-C5-C6-O7 61°; C5-C6-O7-N8 94° | 0.55
4: C1-C2-C3-C4 64°; C2-C3-C4-C5 175°; C3-C4-C5-C6 -180°; C4-C5-C6-O7 61°; C5-C6-O7-N8 93° | 0.57
5: C1-C2-C3-C4 176°; C2-C3-C4-C5 65°; C3-C4-C5-C6 177°; C4-C5-C6-O7 177°; C5-C6-O7-N8 89° | 0.60